Computed deprotonation enthalpies (gas phase, 298.15 K, machine-learned potential, ±2 kJ/mol)

Cc1ccc(C2CC2=O)cc1:

ion formed: atom; deprotonation enthalpy (kJ/mol)
Cc1ccc([C-]2CC2=O)cc1: C; 1474
Cc1ccc(C2[CH-]C2=O)cc1: C; 1494

COC(=O)CNC(=O)CCl:

COC(=O)C[N-]C(=O)CCl: N; 1470
COC(=O)[CH-]NC(=O)CCl: C; 1492
COC(=O)CNC(=O)[CH-]Cl: C; 1524

COCCNC(=O)CN:

COCC[N-]C(=O)CN: N; 1493
COCCNC(=O)[CH-]N: C; 1578

C#CC(O)CC(=O)O:

C#CC(O)CC(=O)[O-]: O; 1386
C#CC(O)[CH-]C(=O)O: C; 1493
[C-]#CC(O)CC(=O)O: C; 1513
C#CC([O-])CC(=O)O: O; 1520

CS(=O)(=O)c1nccc(C=O)n1:

[CH2-]S(=O)(=O)c1nccc(C=O)n1: C; 1502

O=C(O)C1(SCc2ccnnc2)CNCNC1:

O=C([O-])C1(SCc2ccnnc2)CNCNC1: O; 1340

C#Cc1ccc(C=C)cc1CC:

[C-]#Cc1ccc(C=C)cc1CC: C; 1537

CCCCCCC(=O)OC:

CCCCC[CH-]C(=O)OC: C; 1553